Isomers (computed, isolated molecules, 298.15 K)

C6H11FN2O5S (±3 kJ/mol):

isomer	relative enthalpy (kJ/mol)
NC(=O)[C@]1(F)C[C@@H](S(N)(=O)=O)CCOO1	0
NS(=O)(=O)[C@]1([N+](=O)[O-])C[C@@H](CO)C[C@@H]1F	95

C9H10O3 (±0.9 kJ/mol):

isomer	relative enthalpy (kJ/mol)
OOC/C=C/Oc1ccccc1	0
OOC/C=C\Oc1ccccc1	3

C11H12N6O3S (±1.3 kJ/mol):

isomer	relative enthalpy (kJ/mol)
O=C(Nc1cncc(NC/C=N/O)c1)c1snnc1CO	0
O=C(Nc1cncc(NC/C=N\O)c1)c1snnc1CO	0

C19H30ClNOS (±1.4 kJ/mol):

isomer	relative enthalpy (kJ/mol)
CCc1nscc1[C@H](C)[C@]1(C(C)(C)CCl)CCC[C@@H](C(C)=O)C1	0
CCc1nscc1[C@H](C)[C@@]1(C(C)(C)CCl)CCC[C@H](C(C)=O)C1	1
CCc1nscc1[C@H](C)[C@]1(C(C)(C)CCl)CCC[C@H](C(C)=O)C1	3
CCc1nscc1[C@H](C)[C@@]1(C(C)(C)CCl)CCC[C@@H](C(C)=O)C1	6